Geometry of COC(=O)/C(=N/c1nn[nH]n1)Oc1ncncc1C(C)=O, C10H9N7O4 (calculated, gas phase, Å, at the energy minimum)

30
COC(=O)/C(=N/c1nn[nH]n1)Oc1ncncc1C(C)=O
O -0.198 0.188 -0.349
O 1.690 -2.622 0.653
H -0.730 -0.268 3.931
H -0.467 2.071 -1.919
N -0.452 -0.123 1.901
N -0.793 1.713 3.375
H 3.758 -2.612 0.840
C -0.698 2.534 2.326
C -0.356 3.134 -0.066
N -2.711 -1.938 -3.418
H 0.344 3.660 -1.985
H 2.858 -2.410 2.355
C -1.137 -1.640 -2.160
C 0.208 2.754 -1.403
N -1.924 -2.614 -2.604
N -0.094 -1.923 -1.293
C 0.304 -1.074 -0.448
C -0.464 2.104 1.023
N -2.445 -0.650 -3.518
H -0.805 3.595 2.509
O 2.286 -0.450 0.694
C -0.348 0.721 0.892
H -3.457 -2.370 -3.936
C 1.537 -1.340 0.382
O -0.714 4.267 0.181
C 2.880 -2.924 1.398
C -0.658 0.421 3.101
N -1.438 -0.435 -2.713
H 2.867 -3.998 1.534
H 1.155 2.230 -1.282

Rotational constants (GHz): 0.364, 0.268, 0.186